Distorted molecules, computed positions (Å) and forces (eV/Å, ±0.009). Atoms in the order of the SMILES, hydrogens last

## O/C(=C\[C@@H]1CO1)C[C@H]1CO1

Energy above the relaxed shape: 3.92 eV

20
positions, forces
O -1.32 -0.21 0.16 2.26 2.00 2.67
C -0.09 0.60 -0.13 -6.08 -4.64 -1.16
C 0.56 1.17 0.81 2.33 1.77 4.21
C 0.24 1.10 2.36 -0.98 3.89 -2.96
C 0.62 0.02 3.11 -2.85 0.93 6.38
O -0.99 0.36 2.81 3.26 1.13 -0.36
C 0.10 0.50 -1.58 -2.23 3.59 0.29
C 0.30 -0.78 -2.12 5.04 -3.37 0.88
C -0.56 -1.74 -2.62 -6.22 8.50 -2.67
O 0.41 -0.96 -3.52 -1.93 -0.69 0.38
H -1.40 -0.11 1.22 0.06 -0.44 -2.83
H 1.47 1.72 0.56 -0.41 -0.12 0.23
H 0.41 2.11 2.85 -0.62 -1.37 -0.72
H 0.63 -0.90 2.77 1.10 -4.51 -2.17
H 0.64 0.06 4.28 0.61 0.29 -2.45
H 0.95 1.09 -1.72 1.80 1.08 -1.08
H -0.74 0.99 -2.13 0.51 -0.25 0.64
H 1.19 -1.31 -1.72 -0.18 0.63 0.56
H -1.77 -1.34 -2.73 3.53 -1.06 0.03
H -0.55 -2.68 -2.65 0.99 -7.37 0.14

## CN(CCO)C(=O)CC#N

Energy above the relaxed shape: 0.46 eV

20
positions, forces
C -1.36 0.53 0.57 1.20 0.42 -0.43
N 0.05 0.04 0.37 -7.03 -4.06 4.33
C 0.15 -1.42 0.74 0.82 0.75 -0.51
C -0.39 -2.33 -0.35 -0.03 0.23 -0.10
O 0.10 -2.00 -1.63 -0.05 -0.05 0.04
C 0.96 0.59 -0.29 3.65 2.63 -2.73
O 1.98 0.02 -0.64 0.86 -0.21 -0.41
C 0.77 2.06 -0.66 0.13 0.19 -0.11
C 0.66 2.94 0.51 0.01 -0.04 -0.07
N 0.56 3.61 1.44 -0.01 0.02 0.04
H -1.99 0.27 -0.28 0.18 -0.06 0.00
H -1.81 0.12 1.47 0.38 -0.14 -0.03
H -1.34 1.61 0.68 -0.14 0.03 -0.01
H -0.36 -1.62 1.68 -0.04 0.38 -0.07
H 1.21 -1.60 0.87 0.01 -0.16 0.03
H -1.48 -2.25 -0.41 0.01 -0.02 0.00
H -0.15 -3.37 -0.08 0.01 0.01 0.04
H 1.01 -1.69 -1.53 0.05 0.05 0.01
H -0.12 2.19 -1.28 0.00 0.01 -0.01
H 1.64 2.34 -1.24 0.00 0.02 -0.01